## Conformers, computed (gas phase, atoms numbered as in the SMILES, hydrogens last, ±0.1 kcal/mol)

### O=C(N[C@@H]1SC[C@@H]2COCC[C@@H]2[C@@H]1Br)[C@H]1CCc2csc(F)c2N1

| conformer | shape | ΔE (kcal/mol) |
| --- | --- | --- |
| 1 | O1-C2-N3-C4 5°; C2-N3-C4-S5 -145°; O1-C2-C15-C16 83° | 0.00 |
| 2 | O1-C2-N3-C4 7°; C2-N3-C4-S5 -163°; O1-C2-C15-C16 82° | 0.28 |
| 3 | O1-C2-N3-C4 5°; C2-N3-C4-S5 -154°; O1-C2-C15-C16 74° | 1.03 |
| 4 | O1-C2-N3-C4 6°; C2-N3-C4-S5 -153°; O1-C2-C15-C16 78° | 1.10 |
| 5 | O1-C2-N3-C4 10°; C2-N3-C4-S5 -159°; O1-C2-C15-C16 83° | 2.55 |

### O=C(N[C@@H]1SC[C@@H]2COCC[C@@H]2[C@H]1Br)[C@H]1CCc2csc(F)c2N1

| conformer | shape | ΔE (kcal/mol) |
| --- | --- | --- |
| 1 | O1-C2-N3-C4 -2°; C2-N3-C4-S5 -117°; O1-C2-C15-C16 66° | 0.00 |
| 2 | O1-C2-N3-C4 0°; C2-N3-C4-S5 74°; O1-C2-C15-C16 43° | 0.55 |
| 3 | O1-C2-N3-C4 4°; C2-N3-C4-S5 73°; O1-C2-C15-C16 48° | 0.64 |
| 4 | O1-C2-N3-C4 6°; C2-N3-C4-S5 -109°; O1-C2-C15-C16 83° | 1.02 |
| 5 | O1-C2-N3-C4 5°; C2-N3-C4-S5 -110°; O1-C2-C15-C16 81° | 2.73 |

### O=C(N[C@@H]1SCC[C@@H](O)CN1B(O)O)c1ccccc1

| conformer | shape | ΔE (kcal/mol) |
| --- | --- | --- |
| 1 | O1-C2-N3-C4 -6°; C2-N3-C4-S5 -158°; C7-C8-O9-H28 94°; C10-N11-B12-O13 4°; N11-B12-O13-H31 -177°; hydrogen bond O9-H···O13 2.01 Å | 0.00 |
| 2 | O1-C2-N3-C4 -6°; C2-N3-C4-S5 -163°; C7-C8-O9-H28 95°; C10-N11-B12-O13 -178°; N11-B12-O13-H31 177°; hydrogen bond O9-H···O14 2.02 Å | 0.41 |
| 3 | O1-C2-N3-C4 1°; C2-N3-C4-S5 -112°; C7-C8-O9-H28 -68°; C10-N11-B12-O13 4°; N11-B12-O13-H31 173°; hydrogen bond N3-H···O14 2.04 Å | 1.36 |
| 4 | O1-C2-N3-C4 -4°; C2-N3-C4-S5 -165°; C7-C8-O9-H28 -48°; C10-N11-B12-O13 -2°; N11-B12-O13-H31 171° | 3.80 |

### O=C(N[C@@H]1SCC[C@@H]1Cl)O[C@H]1CN[C@@H]2COCCCC[C@@H]2C1

| conformer | shape | ΔE (kcal/mol) |
| --- | --- | --- |
| 1 | O1-C2-N3-C4 3°; C2-N3-C4-S5 -138°; O1-C2-O10-C11 0°; C2-O10-C11-C12 84°; O10 on C11 equatorial; C15 on C14 equatorial; C20 on C21 axial | 0.00 |
| 2 | O1-C2-N3-C4 2°; C2-N3-C4-S5 -138°; O1-C2-O10-C11 -5°; C2-O10-C11-C12 163°; O10 on C11 axial; C15 on C14 axial; C20 on C21 equatorial | 0.69 |
| 3 | O1-C2-N3-C4 -2°; C2-N3-C4-S5 -136°; O1-C2-O10-C11 -5°; C2-O10-C11-C12 161°; O10 on C11 axial; C15 on C14 axial; C20 on C21 equatorial | 0.72 |
| 4 | O1-C2-N3-C4 -2°; C2-N3-C4-S5 -138°; O1-C2-O10-C11 -5°; C2-O10-C11-C12 158°; O10 on C11 equatorial; C15 on C14 equatorial; C20 on C21 axial | 1.00 |
| 5 | O1-C2-N3-C4 -3°; C2-N3-C4-S5 -137°; O1-C2-O10-C11 -1°; C2-O10-C11-C12 81°; O10 on C11 equatorial; C15 on C14 equatorial; C20 on C21 axial | 1.08 |

### O=C(N[C@@H]1SCC[C@@H]1Cl)O[C@H]1CN[C@H]2COCCCC[C@@H]2C1

| conformer | shape | ΔE (kcal/mol) |
| --- | --- | --- |
| 1 | O1-C2-N3-C4 14°; C2-N3-C4-S5 -172°; O1-C2-O10-C11 -6°; C2-O10-C11-C12 160°; O10 on C11 axial; C15 on C14 equatorial; C20 on C21 equatorial | 0.00 |
| 2 | O1-C2-N3-C4 -13°; C2-N3-C4-S5 -89°; O1-C2-O10-C11 1°; C2-O10-C11-C12 72° | 0.55 |
| 3 | O1-C2-N3-C4 11°; C2-N3-C4-S5 -169°; O1-C2-O10-C11 -4°; C2-O10-C11-C12 157° | 0.76 |
| 4 | O1-C2-N3-C4 9°; C2-N3-C4-S5 -149°; O1-C2-O10-C11 1°; C2-O10-C11-C12 80° | 2.20 |
| 5 | O1-C2-N3-C4 -169°; C2-N3-C4-S5 -174°; O1-C2-O10-C11 0°; C2-O10-C11-C12 70° | 2.48 |

### O=C(N[C@@H]1SCC[C@H]1NC(=O)C1CCCC1)c1cc(O)cs1

| conformer | shape | ΔE (kcal/mol) |
| --- | --- | --- |
| 1 | O1-C2-N3-C4 13°; C2-N3-C4-S5 -122°; C7-C8-N9-C10 -155°; C8-N9-C10-O11 11°; N9-C10-C12-C13 69° | 0.00 |
| 2 | O1-C2-N3-C4 -6°; C2-N3-C4-S5 -159°; C7-C8-N9-C10 -78°; C8-N9-C10-O11 1°; N9-C10-C12-C13 101° | 1.52 |
| 3 | O1-C2-N3-C4 -7°; C2-N3-C4-S5 -155°; C7-C8-N9-C10 -70°; C8-N9-C10-O11 -7°; N9-C10-C12-C13 -82° | 1.56 |
| 4 | O1-C2-N3-C4 -7°; C2-N3-C4-S5 -160°; C7-C8-N9-C10 -80°; C8-N9-C10-O11 3°; N9-C10-C12-C13 -152° | 1.56 |
| 5 | O1-C2-N3-C4 -7°; C2-N3-C4-S5 -160°; C7-C8-N9-C10 -77°; C8-N9-C10-O11 1°; N9-C10-C12-C13 -127° | 1.58 |